**Conformers, computed (isolated molecules, atoms numbered as in the SMILES, hydrogens last, ±0.1 kcal/mol)**

**C/C(=C/CC#N)[C@@H]1CO1**

{"conformer": "1", "shape": "C2-C3-C4-C5 -119°; C1-C2-C7-C8 -90°", "delta_e_kcal_per_mol": 0.00}
{"conformer": "2", "shape": "C2-C3-C4-C5 140°; C1-C2-C7-C8 -86°", "delta_e_kcal_per_mol": 0.09}
{"conformer": "3", "shape": "C2-C3-C4-C5 117°; C1-C2-C7-C8 119°", "delta_e_kcal_per_mol": 0.73}

**O=C(Oc1cccnc1)c1snnc1SC[C@@H](CO)B(O)O**

{"conformer": "1", "shape": "O1-C2-O3-C4 12°; C2-O3-C4-C5 122°; O1-C2-C10-S11 15°; N13-C14-S15-C16 -46°; C14-S15-C16-C17 -60°; hydrogen bond O22-H···O19 1.97 Å", "delta_e_kcal_per_mol": 0.00}
{"conformer": "2", "shape": "O1-C2-O3-C4 0°; C2-O3-C4-C5 -59°; O1-C2-C10-S11 -12°; N13-C14-S15-C16 -40°; C14-S15-C16-C17 -65°; hydrogen bond O21-H···O19 1.96 Å", "delta_e_kcal_per_mol": 2.70}
{"conformer": "3", "shape": "O1-C2-O3-C4 -10°; C2-O3-C4-C5 48°; O1-C2-C10-S11 -12°; N13-C14-S15-C16 52°; C14-S15-C16-C17 86°", "delta_e_kcal_per_mol": 5.58}
{"conformer": "4", "shape": "O1-C2-O3-C4 1°; C2-O3-C4-C5 57°; O1-C2-C10-S11 -169°; N13-C14-S15-C16 111°; C14-S15-C16-C17 -82°", "delta_e_kcal_per_mol": 6.90}
{"conformer": "5", "shape": "O1-C2-O3-C4 3°; C2-O3-C4-C5 60°; O1-C2-C10-S11 172°; N13-C14-S15-C16 123°; C14-S15-C16-C17 152°; hydrogen bond O19-H···O22 2.03 Å", "delta_e_kcal_per_mol": 7.97}

**Cn1nnnc1/C=N\OC(N)=O**

{"conformer": "1", "shape": "N5-C6-C7-N8 -145°; C7-N8-O9-C10 -179°; N8-O9-C10-N11 -2°; O9-C10-N11-H17 -177°", "delta_e_kcal_per_mol": 0.00}
{"conformer": "2", "shape": "N5-C6-C7-N8 133°; C7-N8-O9-C10 170°; N8-O9-C10-N11 171°; O9-C10-N11-H17 -170°", "delta_e_kcal_per_mol": 2.99}
{"conformer": "3", "shape": "N5-C6-C7-N8 1°; C7-N8-O9-C10 -180°; N8-O9-C10-N11 180°; O9-C10-N11-H17 180°", "delta_e_kcal_per_mol": 4.32}
{"conformer": "4", "shape": "N5-C6-C7-N8 1°; C7-N8-O9-C10 179°; N8-O9-C10-N11 -3°; O9-C10-N11-H17 173°", "delta_e_kcal_per_mol": 5.65}

**CC#C/C=C/C=C/S(C)(=O)=O**

{"conformer": "1", "shape": "C4-C5-C6-C7 -179°; C6-C7-S8-C9 114°", "delta_e_kcal_per_mol": 0.00}
{"conformer": "2", "shape": "C4-C5-C6-C7 180°; C6-C7-S8-C9 112°", "delta_e_kcal_per_mol": 0.00}
{"conformer": "3", "shape": "C4-C5-C6-C7 29°; C6-C7-S8-C9 -114°", "delta_e_kcal_per_mol": 3.05}

**CC#C/C=C/C=C\S(C)(=O)=O**

{"conformer": "1", "shape": "C4-C5-C6-C7 -176°; C6-C7-S8-C9 84°", "delta_e_kcal_per_mol": 0.00}
{"conformer": "2", "shape": "C4-C5-C6-C7 -176°; C6-C7-S8-C9 84°", "delta_e_kcal_per_mol": 0.00}
{"conformer": "3", "shape": "C4-C5-C6-C7 180°; C6-C7-S8-C9 179°", "delta_e_kcal_per_mol": 2.03}
{"conformer": "4", "shape": "C4-C5-C6-C7 180°; C6-C7-S8-C9 180°", "delta_e_kcal_per_mol": 2.04}
{"conformer": "5", "shape": "C4-C5-C6-C7 35°; C6-C7-S8-C9 55°", "delta_e_kcal_per_mol": 4.18}

**CC#C/C=C\C=C/S(C)(=O)=O**

{"conformer": "1", "shape": "C4-C5-C6-C7 176°; C6-C7-S8-C9 -89°", "delta_e_kcal_per_mol": 0.00}
{"conformer": "2", "shape": "C4-C5-C6-C7 176°; C6-C7-S8-C9 -85°", "delta_e_kcal_per_mol": 0.01}
{"conformer": "3", "shape": "C4-C5-C6-C7 -176°; C6-C7-S8-C9 81°", "delta_e_kcal_per_mol": 0.04}
{"conformer": "4", "shape": "C4-C5-C6-C7 180°; C6-C7-S8-C9 180°", "delta_e_kcal_per_mol": 1.93}